**Calculated conformers (isolated molecules, atoms numbered as in the SMILES, hydrogens last, machine-learned potential, ±0.4 kJ/mol)**

N#CCSSCC=O:

{"conformer": "1", "shape": "C2-C3-S4-S5 -61°; C3-S4-S5-C6 92°; S4-S5-C6-C7 64°; S5-C6-C7-O8 -122°", "delta_e_kj_per_mol": 0.0}
{"conformer": "2", "shape": "C2-C3-S4-S5 -64°; C3-S4-S5-C6 91°; S4-S5-C6-C7 76°; S5-C6-C7-O8 124°", "delta_e_kj_per_mol": 1.5}
{"conformer": "3", "shape": "C2-C3-S4-S5 -59°; C3-S4-S5-C6 -81°; S4-S5-C6-C7 -58°; S5-C6-C7-O8 120°", "delta_e_kj_per_mol": 3.6}
{"conformer": "4", "shape": "C2-C3-S4-S5 -92°; C3-S4-S5-C6 77°; S4-S5-C6-C7 -89°; S5-C6-C7-O8 -1°", "delta_e_kj_per_mol": 3.8}
{"conformer": "5", "shape": "C2-C3-S4-S5 -58°; C3-S4-S5-C6 109°; S4-S5-C6-C7 -64°; S5-C6-C7-O8 119°", "delta_e_kj_per_mol": 6.3}

N#CCSSCOc1ccccc1:

{"conformer": "1", "shape": "C2-C3-S4-S5 -59°; C3-S4-S5-C6 -85°; S4-S5-C6-O7 63°; S5-C6-O7-C8 71°; C6-O7-C8-C9 4°", "delta_e_kj_per_mol": 0.0}
{"conformer": "2", "shape": "C2-C3-S4-S5 174°; C3-S4-S5-C6 84°; S4-S5-C6-O7 -65°; S5-C6-O7-C8 -72°; C6-O7-C8-C9 176°", "delta_e_kj_per_mol": 2.3}
{"conformer": "3", "shape": "C2-C3-S4-S5 -60°; C3-S4-S5-C6 96°; S4-S5-C6-O7 173°; S5-C6-O7-C8 80°; C6-O7-C8-C9 3°", "delta_e_kj_per_mol": 5.5}
{"conformer": "4", "shape": "C2-C3-S4-S5 -65°; C3-S4-S5-C6 -85°; S4-S5-C6-O7 71°; S5-C6-O7-C8 -179°; C6-O7-C8-C9 -3°", "delta_e_kj_per_mol": 5.9}
{"conformer": "5", "shape": "C2-C3-S4-S5 99°; C3-S4-S5-C6 -88°; S4-S5-C6-O7 72°; S5-C6-O7-C8 -178°; C6-O7-C8-C9 171°", "delta_e_kj_per_mol": 7.0}

N#CCSSCc1ccc([N+](=O)[O-])cc1:

{"conformer": "1", "shape": "C2-C3-S4-S5 -70°; C3-S4-S5-C6 86°; S4-S5-C6-C7 51°; S5-C6-C7-C8 -109°; C9-C10-N11-O12 179°", "delta_e_kj_per_mol": 0.0}
{"conformer": "2", "shape": "C2-C3-S4-S5 56°; C3-S4-S5-C6 -94°; S4-S5-C6-C7 163°; S5-C6-C7-C8 86°; C9-C10-N11-O12 180°", "delta_e_kj_per_mol": 2.8}
{"conformer": "3", "shape": "C2-C3-S4-S5 52°; C3-S4-S5-C6 88°; S4-S5-C6-C7 -58°; S5-C6-C7-C8 -71°; C9-C10-N11-O12 177°", "delta_e_kj_per_mol": 3.7}
{"conformer": "4", "shape": "C2-C3-S4-S5 178°; C3-S4-S5-C6 -91°; S4-S5-C6-C7 60°; S5-C6-C7-C8 76°; C9-C10-N11-O12 179°", "delta_e_kj_per_mol": 6.9}

N#Cc1ccc(CSSCCCl)cc1:

{"conformer": "1", "shape": "C5-C6-C7-S8 -105°; C6-C7-S8-S9 61°; C7-S8-S9-C10 -89°; S8-S9-C10-C11 -64°; S9-C10-C11-Cl12 177°", "delta_e_kj_per_mol": 0.0}
{"conformer": "2", "shape": "C5-C6-C7-S8 102°; C6-C7-S8-S9 -61°; C7-S8-S9-C10 91°; S8-S9-C10-C11 61°; S9-C10-C11-Cl12 65°", "delta_e_kj_per_mol": 4.1}
{"conformer": "3", "shape": "C5-C6-C7-S8 104°; C6-C7-S8-S9 -67°; C7-S8-S9-C10 107°; S8-S9-C10-C11 -81°; S9-C10-C11-Cl12 -178°", "delta_e_kj_per_mol": 4.7}
{"conformer": "4", "shape": "C5-C6-C7-S8 77°; C6-C7-S8-S9 64°; C7-S8-S9-C10 97°; S8-S9-C10-C11 -58°; S9-C10-C11-Cl12 -63°", "delta_e_kj_per_mol": 4.8}
{"conformer": "5", "shape": "C5-C6-C7-S8 -102°; C6-C7-S8-S9 64°; C7-S8-S9-C10 86°; S8-S9-C10-C11 71°; S9-C10-C11-Cl12 -179°", "delta_e_kj_per_mol": 6.4}

N#Cc1ccc(CSSCO)cc1:

{"conformer": "1", "shape": "C5-C6-C7-S8 102°; C6-C7-S8-S9 -60°; C7-S8-S9-C10 92°; S8-S9-C10-O11 57°; S9-C10-O11-H20 -61°", "delta_e_kj_per_mol": 0.0}
{"conformer": "2", "shape": "C5-C6-C7-S8 108°; C6-C7-S8-S9 -64°; C7-S8-S9-C10 101°; S8-S9-C10-O11 -84°; S9-C10-O11-H20 68°", "delta_e_kj_per_mol": 0.4}
{"conformer": "3", "shape": "C5-C6-C7-S8 -120°; C6-C7-S8-S9 51°; C7-S8-S9-C10 79°; S8-S9-C10-O11 -75°; S9-C10-O11-H20 -60°", "delta_e_kj_per_mol": 3.7}
{"conformer": "4", "shape": "C5-C6-C7-S8 101°; C6-C7-S8-S9 -66°; C7-S8-S9-C10 -95°; S8-S9-C10-O11 55°; S9-C10-O11-H20 -71°", "delta_e_kj_per_mol": 4.8}
{"conformer": "5", "shape": "C5-C6-C7-S8 89°; C6-C7-S8-S9 177°; C7-S8-S9-C10 84°; S8-S9-C10-O11 -71°; S9-C10-O11-H20 -62°", "delta_e_kj_per_mol": 5.3}

NC(=O)CSSCC1CCC1:

{"conformer": "1", "shape": "H12-N1-C2-O3 167°; N1-C2-C4-S5 32°; C2-C4-S5-S6 64°; C4-S5-S6-C7 84°; S5-S6-C7-C8 68°", "delta_e_kj_per_mol": 0.0}
{"conformer": "2", "shape": "H12-N1-C2-O3 -164°; N1-C2-C4-S5 -74°; C2-C4-S5-S6 76°; C4-S5-S6-C7 91°; S5-S6-C7-C8 -66°", "delta_e_kj_per_mol": 0.8}
{"conformer": "3", "shape": "H12-N1-C2-O3 165°; N1-C2-C4-S5 71°; C2-C4-S5-S6 -80°; C4-S5-S6-C7 -83°; S5-S6-C7-C8 -68°", "delta_e_kj_per_mol": 2.0}
{"conformer": "4", "shape": "H12-N1-C2-O3 166°; N1-C2-C4-S5 34°; C2-C4-S5-S6 62°; C4-S5-S6-C7 84°; S5-S6-C7-C8 -178°", "delta_e_kj_per_mol": 2.4}
{"conformer": "5", "shape": "H12-N1-C2-O3 -167°; N1-C2-C4-S5 -33°; C2-C4-S5-S6 -62°; C4-S5-S6-C7 -84°; S5-S6-C7-C8 178°", "delta_e_kj_per_mol": 2.8}